# Acidities (calculated, gas phase, 298.15 K, from a machine-learned potential, ±0.6 kcal/mol)

## O=C(O)CNc1ccc(C(F)(F)F)cc1

| ion formed | atom | deprotonation enthalpy (kcal/mol) |
| --- | --- | --- |
| O=C([O-])CNc1ccc(C(F)(F)F)cc1 | O | 326.9 |
| O=C(O)C[N-]c1ccc(C(F)(F)F)cc1 | N | 334.7 |
| O=C(O)[CH-]Nc1ccc(C(F)(F)F)cc1 | C | 350.8 |

## CC(=O)Oc1cc(Cl)ccn1

| ion formed | atom | deprotonation enthalpy (kcal/mol) |
| --- | --- | --- |
| [CH2-]C(=O)Oc1cc(Cl)ccn1 | C | 355.2 |